Conformers, computed (gas phase, atoms numbered as in the SMILES, hydrogens last, machine-learned potential, ±0.4 kJ/mol)

C#C[C@@]1(NO)C[C@H]2CN(C(=O)OC)CCC[C@@]2(C=O)C[C@@H]1O

conformer  shape                                                                                                                                                                                                                                                relative energy (kJ/mol)
1          C2-C3-N4-O5 -47°; C3-N4-O5-H25 -125°; C8-N9-C10-O11 10°; N9-C10-O12-C13 -178°; C16-C17-C18-O19 -102°; C2 on C3 axial; N4 on C3 equatorial; C8 on C7 axial; C16 on C17 equatorial; C18 on C17 axial; O22 on C21 axial                                 0.00
2          C2-C3-N4-O5 -49°; C3-N4-O5-H25 52°; C8-N9-C10-O11 8°; N9-C10-O12-C13 -179°; C16-C17-C18-O19 39°; C2 on C3 axial; N4 on C3 equatorial; C8 on C7 axial; C16 on C17 equatorial; C18 on C17 axial; O22 on C21 axial                                      9.07
3          C2-C3-N4-O5 -47°; C3-N4-O5-H25 -126°; C8-N9-C10-O11 8°; N9-C10-O12-C13 -177°; C16-C17-C18-O19 40°; C2 on C3 axial; N4 on C3 equatorial; C8 on C7 axial; C16 on C17 equatorial; C18 on C17 axial; O22 on C21 axial                                    10.97
4          C2-C3-N4-O5 74°; C3-N4-O5-H25 -114°; C8-N9-C10-O11 8°; N9-C10-O12-C13 -177°; C16-C17-C18-O19 123°; C2 on C3 axial; N4 on C3 equatorial; C8 on C7 axial; C16 on C17 equatorial; C18 on C17 axial; O22 on C21 axial; hydrogen bond O22-H···O19 1.80 Å  13.02

C#C[C@@]1(NO)C[C@H]2CN(C(=O)OC)CCC[C@@]2(C=O)C[C@H]1O

conformer  shape                                                                                                                                                                                                                                                      relative energy (kJ/mol)
1          C2-C3-N4-O5 52°; C3-N4-O5-H25 123°; C8-N9-C10-O11 -1°; N9-C10-O12-C13 180°; C16-C17-C18-O19 106°; C2 on C3 axial; N4 on C3 equatorial; C8 on C7 axial; C16 on C17 equatorial; C18 on C17 axial; O22 on C21 equatorial                                      0.00
2          C2-C3-N4-O5 54°; C3-N4-O5-H25 120°; C8-N9-C10-O11 -1°; N9-C10-O12-C13 179°; C16-C17-C18-O19 -108°; C2 on C3 axial; N4 on C3 equatorial; C8 on C7 axial; C16 on C17 equatorial; C18 on C17 axial; O22 on C21 equatorial                                     1.82
3          C2-C3-N4-O5 -68°; C3-N4-O5-H25 110°; C8-N9-C10-O11 10°; N9-C10-O12-C13 -178°; C16-C17-C18-O19 -113°; C2 on C3 axial; N4 on C3 equatorial; C8 on C7 axial; C16 on C17 equatorial; C18 on C17 axial; O22 on C21 equatorial; hydrogen bond O22-H···O5 1.93 Å  2.72
4          C2-C3-N4-O5 167°; C3-N4-O5-H25 122°; C8-N9-C10-O11 -1°; N9-C10-O12-C13 180°; C16-C17-C18-O19 102°; C2 on C3 axial; N4 on C3 equatorial; C8 on C7 axial; C16 on C17 equatorial; C18 on C17 axial; O22 on C21 equatorial                                     3.30
5          C2-C3-N4-O5 64°; C3-N4-O5-H25 -111°; C8-N9-C10-O11 9°; N9-C10-O12-C13 -178°; C16-C17-C18-O19 -111°; C2 on C3 axial; N4 on C3 equatorial; C8 on C7 axial; C16 on C17 equatorial; C18 on C17 axial; O22 on C21 equatorial                                    6.02

CSCNc1cccc(S)c1

conformer  shape                                                                       relative energy (kJ/mol)
1          C1-S2-C3-N4 70°; S2-C3-N4-C5 175°; C3-N4-C5-C6 -164°; C8-C9-S10-H21 -2°     0.00
2          C1-S2-C3-N4 -69°; S2-C3-N4-C5 -175°; C3-N4-C5-C6 -18°; C8-C9-S10-H21 7°     0.42
3          C1-S2-C3-N4 60°; S2-C3-N4-C5 84°; C3-N4-C5-C6 161°; C8-C9-S10-H21 168°      0.47
4          C1-S2-C3-N4 -68°; S2-C3-N4-C5 -177°; C3-N4-C5-C6 167°; C8-C9-S10-H21 -176°  0.78
5          C1-S2-C3-N4 -69°; S2-C3-N4-C5 -176°; C3-N4-C5-C6 -17°; C8-C9-S10-H21 180°   0.85

C=C(C)COCOCCF

conformer  shape                                                                                     relative energy (kJ/mol)
1          C1-C2-C4-O5 121°; C2-C4-O5-C6 -67°; C4-O5-C6-O7 -63°; O5-C6-O7-C8 -66°; C6-O7-C8-C9 168°  0.00
2          C1-C2-C4-O5 125°; C2-C4-O5-C6 174°; C4-O5-C6-O7 63°; O5-C6-O7-C8 64°; C6-O7-C8-C9 -166°   1.40
3          C1-C2-C4-O5 124°; C2-C4-O5-C6 -177°; C4-O5-C6-O7 65°; O5-C6-O7-C8 68°; C6-O7-C8-C9 -86°   2.53
4          C1-C2-C4-O5 -1°; C2-C4-O5-C6 178°; C4-O5-C6-O7 65°; O5-C6-O7-C8 68°; C6-O7-C8-C9 96°      4.05
5          C1-C2-C4-O5 0°; C2-C4-O5-C6 179°; C4-O5-C6-O7 -67°; O5-C6-O7-C8 -64°; C6-O7-C8-C9 -178°   5.06

COO[C@@H](C)CCN

conformer  shape                                                                                                                    relative energy (kJ/mol)
1          C1-O2-O3-C4 -130°; O2-O3-C4-C5 69°; O3-C4-C6-C7 64°; C4-C6-C7-N8 -80°; C6-C7-N8-H20 62°; hydrogen bond N8-H···O3 2.22 Å  0.00
2          C1-O2-O3-C4 131°; O2-O3-C4-C5 -65°; O3-C4-C6-C7 60°; C4-C6-C7-N8 66°; C6-C7-N8-H20 -170°                                 0.50
3          C1-O2-O3-C4 -166°; O2-O3-C4-C5 -65°; O3-C4-C6-C7 44°; C4-C6-C7-N8 55°; C6-C7-N8-H20 166°                                 0.86
4          C1-O2-O3-C4 -131°; O2-O3-C4-C5 69°; O3-C4-C6-C7 62°; C4-C6-C7-N8 177°; C6-C7-N8-H20 -68°                                 1.44
5          C1-O2-O3-C4 -149°; O2-O3-C4-C5 -61°; O3-C4-C6-C7 62°; C4-C6-C7-N8 67°; C6-C7-N8-H20 72°                                  2.13

CS(=O)(=O)CCF

conformer  shape                                relative energy (kJ/mol)
1          C1-S2-C5-C6 72°; S2-C5-C6-F7 -73°    0.00
2          C1-S2-C5-C6 179°; S2-C5-C6-F7 180°   7.21
3          C1-S2-C5-C6 75°; S2-C5-C6-F7 -179°   8.54
4          C1-S2-C5-C6 -169°; S2-C5-C6-F7 -76°  13.79
5          C1-S2-C5-C6 37°; S2-C5-C6-F7 56°     18.00